Calculated geometry (gas phase, Å, at the energy minimum)

23
C9H5F3N4O2
C 0.10 -0.97 0.09
C 0.55 -1.23 -1.31
F -1.51 3.06 -0.16
O -0.06 -1.85 0.90
F 0.52 3.39 0.46
H -1.44 0.87 4.57
C 1.36 -1.63 -3.78
C -0.73 3.24 0.91
N 1.10 -0.39 -3.38
N -1.17 1.00 3.61
H 1.69 -1.71 -4.81
F -1.09 4.37 1.50
C -0.82 2.08 1.84
H -0.70 -0.99 2.99
C -0.54 0.73 1.56
C 0.81 -2.55 -1.68
C 1.23 -2.76 -2.98
C -0.78 0.05 2.73
N -1.21 2.23 3.10
N 0.69 -0.19 -2.13
H 0.67 -3.35 -0.97
O -0.11 0.33 0.32
H 1.45 -3.74 -3.36

Structure: O=C(Oc1c[nH]nc1C(F)(F)F)c1cccnn1

45
C14H21BN4O5
N -4.64 1.53 2.44
H -1.73 -2.52 1.15
H -2.67 -0.49 -0.92
H -2.91 -2.40 -2.44
C -0.01 -2.48 -0.98
N -3.68 2.44 4.11
C 1.39 0.31 -0.59
N -4.81 2.42 3.39
C -3.41 1.00 2.58
H 0.79 0.28 1.99
C 1.88 0.05 -2.01
C -1.64 -1.55 0.65
C 2.72 2.33 -1.63
C 3.37 0.02 -2.33
O 1.75 0.35 1.95
H 2.53 3.17 -2.30
H 1.21 -0.54 -2.62
H -2.36 -3.52 -1.18
H 4.23 1.86 -3.13
O -3.06 0.04 1.67
H 0.98 -2.40 -1.42
C -0.20 -1.44 0.11
H -1.79 1.42 4.08
N 0.01 -0.05 -0.31
H -0.13 -3.49 -0.56
H 3.91 -0.67 -1.69
H 4.73 1.50 -1.48
C 1.49 1.44 -1.61
H 0.54 1.86 -1.91
H 0.50 -1.65 0.92
C -2.26 -2.49 -1.57
H -0.55 0.12 -1.14
H 3.50 -0.32 -3.36
O -1.03 -0.25 2.58
O -0.94 -2.29 -2.03
B 2.28 0.36 0.70
C -1.84 -0.52 1.73
H 2.95 2.74 -0.65
C 3.89 1.47 -2.17
O 3.65 0.43 0.60
C -2.76 1.56 3.65
C -2.65 -1.49 -0.50
H -3.65 -1.70 -0.13
H -3.61 3.06 4.89
H 4.04 0.49 1.48

Structure: O=C(Oc1c[nH]nn1)[C@H]1CCOC[C@H]1N[C@]1(B(O)O)[C@H]2CCC[C@H]21